Relaxed molecules, calculated positions (Å). Atoms in the order of the SMILES, hydrogens last

N#C/C(O)=C/C(=O)CC(=O)O:

Bonds of each atom but hydrogen, with their lengths:
N1: C2 1.15
C2: N1 1.15, C3 1.44
C3: C2 1.44, O4 1.32, C5 1.36
O4: C3 1.32, H12 0.98
C5: C3 1.36, C6 1.45, H13 1.08
C6: C5 1.45, O7 1.23, C8 1.52
O7: C6 1.23
C8: C6 1.52, C9 1.50, H14 1.08, H15 1.09
C9: C8 1.50, O10 1.20, O11 1.35
O10: C9 1.20
O11: C9 1.35, H16 0.97

Double bonds: C3=C5, C6=O7, C9=O10
Triple bond: N1#C2

C3=C5 Z: O4 and C6 on the same side

Positions:
N1 -2.02 3.38 -1.84
C2 -1.80 2.57 -1.05
C3 -1.51 1.55 -0.07
O4 -2.45 1.38 0.84
C5 -0.34 0.85 -0.13
C6 -0.08 -0.17 0.86
O7 -0.88 -0.42 1.76
C8 1.24 -0.92 0.81
C9 1.54 -1.44 -0.57
O10 1.90 -0.77 -1.50
O11 1.35 -2.77 -0.65
H12 -2.12 0.67 1.43
H13 0.37 1.05 -0.92
H14 1.20 -1.72 1.54
H15 2.03 -0.21 1.06
H16 1.54 -3.03 -1.56

CC#CC(CCN)(OC)OC:

Bonds of each atom but hydrogen, with their lengths:
C1: C2 1.46, H12 1.08, H13 1.09, H14 1.09
C2: C1 1.46, C3 1.20
C3: C2 1.20, C4 1.49
C4: C3 1.49, C5 1.53, O8 1.39, O10 1.42
C5: C4 1.53, C6 1.52, H15 1.10, H16 1.09
C6: C5 1.52, N7 1.47, H17 1.09, H18 1.10
N7: C6 1.47, H19 1.01, H20 1.01
O8: C4 1.39, C9 1.42
C9: O8 1.42, H21 1.09, H22 1.09, H23 1.09
O10: C4 1.42, C11 1.41
C11: O10 1.41, H24 1.08, H25 1.10, H26 1.09

Triple bond: C2#C3

Positions:
C1 -0.95 -0.05 3.86
C2 -0.70 0.03 2.42
C3 -0.49 0.08 1.24
C4 -0.20 0.18 -0.22
C5 1.01 1.09 -0.44
C6 1.36 1.32 -1.90
N7 1.96 0.13 -2.51
O8 -1.26 0.76 -0.91
C9 -2.50 0.08 -0.77
O10 -0.02 -1.12 -0.77
C11 0.96 -1.93 -0.15
H12 -0.55 -0.97 4.27
H13 -2.02 -0.01 4.06
H14 -0.48 0.79 4.37
H15 0.76 2.05 0.03
H16 1.87 0.68 0.08
H17 2.10 2.12 -1.94
H18 0.47 1.68 -2.43
H19 1.25 -0.58 -2.59
H20 2.28 0.35 -3.44
H21 -3.22 0.66 -1.34
H22 -2.81 0.04 0.27
H23 -2.44 -0.93 -1.17
H24 0.86 -2.91 -0.60
H25 1.97 -1.54 -0.35
H26 0.79 -2.00 0.92

Clc1ccc(C/C=C\c2ccccc2)cc1:

Bonds of each atom but hydrogen, with their lengths:
Cl1: C2 1.73
C2: Cl1 1.73, C3 1.39, C16 1.39
C3: C2 1.39, C4 1.39, H17 1.08
C4: C3 1.39, C5 1.39, H18 1.08
C5: C4 1.39, C6 1.51, C15 1.39
C6: C5 1.51, C7 1.50, H19 1.08, H20 1.09
C7: C6 1.50, C8 1.34, H21 1.08
C8: C7 1.34, C9 1.47, H22 1.09
C9: C8 1.47, C10 1.39, C14 1.41
C10: C9 1.39, C11 1.40, H23 1.08
C11: C10 1.40, C12 1.39, H24 1.08
C12: C11 1.39, C13 1.40, H25 1.08
C13: C12 1.40, C14 1.39, H26 1.08
C14: C9 1.41, C13 1.39, H27 1.08
C15: C5 1.39, C16 1.39, H28 1.08
C16: C2 1.39, C15 1.39, H29 1.08

Double bond: C7=C8
Aromatic bonds: C2:C3, C2:C16, C3:C4, C4:C5, C5:C15, C9:C10, C9:C14, C10:C11, C11:C12, C12:C13, C13:C14, C15:C16

C7=C8 Z: C6 and C9 on the same side

Positions:
Cl1 -2.34 3.45 -4.64
C2 -1.60 2.26 -3.62
C3 -1.14 1.07 -4.18
C4 -0.55 0.13 -3.35
C5 -0.41 0.35 -1.98
C6 0.24 -0.67 -1.07
C7 1.52 -0.13 -0.50
C8 1.88 -0.11 0.79
C9 1.14 -0.68 1.93
C10 0.52 -1.92 1.88
C11 -0.17 -2.42 2.99
C12 -0.24 -1.68 4.16
C13 0.40 -0.44 4.23
C14 1.09 0.05 3.13
C15 -0.88 1.55 -1.45
C16 -1.48 2.51 -2.26
H17 -1.24 0.90 -5.24
H18 -0.19 -0.80 -3.77
H19 -0.45 -0.94 -0.28
H20 0.44 -1.57 -1.65
H21 2.18 0.35 -1.21
H22 2.81 0.40 1.04
H23 0.59 -2.52 0.99
H24 -0.65 -3.39 2.93
H25 -0.78 -2.06 5.02
H26 0.36 0.14 5.14
H27 1.59 1.01 3.19
H28 -0.78 1.74 -0.39
H29 -1.85 3.44 -1.85

CS(=O)(=O)CC=C=Cc1ccco1:

Bonds of each atom but hydrogen, with their lengths:
C1: S2 1.77, H14 1.09, H15 1.09, H16 1.09
S2: C1 1.77, O3 1.44, O4 1.43, C5 1.79
O3: S2 1.44
O4: S2 1.43
C5: S2 1.79, C6 1.49, H17 1.09, H18 1.10
C6: C5 1.49, C7 1.31, H19 1.09
C7: C6 1.31, C8 1.32
C8: C7 1.32, C9 1.45, H20 1.09
C9: C8 1.45, C10 1.36, O13 1.36
C10: C9 1.36, C11 1.43, H21 1.08
C11: C10 1.43, C12 1.36, H22 1.07
C12: C11 1.36, O13 1.37, H23 1.07
O13: C9 1.36, C12 1.37

Double bonds: S2=O3, S2=O4, C6=C7, C7=C8
Aromatic bonds: C9:C10, C9:O13, C10:C11, C11:C12, C12:O13

Positions:
C1 1.72 3.06 -0.57
S2 0.09 3.58 -0.13
O3 -0.41 4.41 -1.19
O4 0.13 4.06 1.22
C5 -0.85 2.06 -0.15
C6 -0.42 1.11 0.92
C7 0.14 -0.04 0.65
C8 0.70 -1.20 0.37
C9 -0.02 -2.44 0.18
C10 0.41 -3.70 -0.09
C11 -0.76 -4.52 -0.17
C12 -1.81 -3.69 0.05
O13 -1.38 -2.41 0.26
H14 1.71 2.65 -1.58
H15 2.07 2.32 0.15
H16 2.34 3.95 -0.52
H17 -0.77 1.64 -1.15
H18 -1.88 2.41 0.01
H19 -0.57 1.42 1.95
H20 1.78 -1.26 0.28
H21 1.44 -4.01 -0.20
H22 -0.81 -5.57 -0.37
H23 -2.87 -3.83 0.08